# Computed conformers (isolated molecules, atoms numbered as in the SMILES, hydrogens last, machine-learned potential, ±0.4 kJ/mol)

## CSc1cc([N+](=O)[O-])c2cccnc2c1N

{"conformer": "1", "shape": "C1-S2-C3-C4 103°; C4-C5-N6-O7 -158°; C14-C15-N16-H24 162°", "energy_above_the_lowest_kj_per_mol": 0.00}
{"conformer": "2", "shape": "C1-S2-C3-C4 103°; C4-C5-N6-O7 159°; C14-C15-N16-H24 162°", "energy_above_the_lowest_kj_per_mol": 0.08}

## CSc1cc([N+](=O)[O-])cnc1[Si](C)(C)C

{"conformer": "1", "shape": "C1-S2-C3-C4 73°; C4-C5-N6-O7 178°; N10-C11-Si12-C13 -2°", "energy_above_the_lowest_kj_per_mol": 0.00}
{"conformer": "2", "shape": "C1-S2-C3-C4 -61°; C4-C5-N6-O7 -178°; N10-C11-Si12-C13 -120°", "energy_above_the_lowest_kj_per_mol": 0.28}

## CSc1cc([Si](C)(C)CB(O)O)nnc1Oc1ncon1

{"conformer": "1", "shape": "C1-S2-C3-C4 136°; C4-C5-Si6-C7 -87°; C5-Si6-C9-B10 78°; Si6-C9-B10-O11 117°; C9-B10-O11-H34 3°; hydrogen bond O12-H···N13 1.90 Å", "energy_above_the_lowest_kj_per_mol": 0.00}
{"conformer": "2", "shape": "C1-S2-C3-C4 131°; C4-C5-Si6-C7 -145°; C5-Si6-C9-B10 -74°; Si6-C9-B10-O11 -113°; C9-B10-O11-H34 -4°", "energy_above_the_lowest_kj_per_mol": 6.72}
{"conformer": "3", "shape": "C1-S2-C3-C4 134°; C4-C5-Si6-C7 -10°; C5-Si6-C9-B10 -59°; Si6-C9-B10-O11 116°; C9-B10-O11-H34 -7°", "energy_above_the_lowest_kj_per_mol": 11.13}
{"conformer": "4", "shape": "C1-S2-C3-C4 130°; C4-C5-Si6-C7 -173°; C5-Si6-C9-B10 -63°; Si6-C9-B10-O11 -95°; C9-B10-O11-H34 177°", "energy_above_the_lowest_kj_per_mol": 13.80}
{"conformer": "5", "shape": "C1-S2-C3-C4 133°; C4-C5-Si6-C7 77°; C5-Si6-C9-B10 -59°; Si6-C9-B10-O11 100°; C9-B10-O11-H34 3°", "energy_above_the_lowest_kj_per_mol": 24.80}

## CSc1cc2c(S[C@@]3(Br)CCN3)cccc2cn1

{"conformer": "1", "shape": "C1-S2-C3-C4 178°; C5-C6-S7-C8 96°; C6-S7-C8-Br9 -174°", "energy_above_the_lowest_kj_per_mol": 0.00}
{"conformer": "2", "shape": "C1-S2-C3-C4 177°; C5-C6-S7-C8 75°; C6-S7-C8-Br9 52°", "energy_above_the_lowest_kj_per_mol": 4.69}
{"conformer": "3", "shape": "C1-S2-C3-C4 180°; C5-C6-S7-C8 -103°; C6-S7-C8-Br9 69°", "energy_above_the_lowest_kj_per_mol": 7.05}
{"conformer": "4", "shape": "C1-S2-C3-C4 -180°; C5-C6-S7-C8 89°; C6-S7-C8-Br9 73°", "energy_above_the_lowest_kj_per_mol": 7.19}
{"conformer": "5", "shape": "C1-S2-C3-C4 178°; C5-C6-S7-C8 90°; C6-S7-C8-Br9 75°", "energy_above_the_lowest_kj_per_mol": 7.31}